# Conformers, computed (gas phase, atoms numbered as in the SMILES, hydrogens last, from a machine-learned potential, ±0.1 kcal/mol)

## CC(C)(C)/C=C/C[C@H]1CO1

conformer	shape	ΔE (kcal/mol)
1	C1-C2-C5-C6 121°; C5-C6-C7-C8 -119°; C6-C7-C8-C9 -144°	0.00
2	C1-C2-C5-C6 -121°; C5-C6-C7-C8 120°; C6-C7-C8-C9 -27°	0.11
3	C1-C2-C5-C6 0°; C5-C6-C7-C8 115°; C6-C7-C8-C9 90°	0.12
4	C1-C2-C5-C6 -123°; C5-C6-C7-C8 -118°; C6-C7-C8-C9 95°	0.40
5	C1-C2-C5-C6 1°; C5-C6-C7-C8 -6°; C6-C7-C8-C9 91°	0.69

## CC(C)(C)/C=C\C[C@H]1CO1

conformer	shape	ΔE (kcal/mol)
1	C1-C2-C5-C6 -9°; C5-C6-C7-C8 -90°; C6-C7-C8-C9 -18°	0.00
2	C1-C2-C5-C6 -57°; C5-C6-C7-C8 112°; C6-C7-C8-C9 -27°	0.20
3	C1-C2-C5-C6 -62°; C5-C6-C7-C8 -119°; C6-C7-C8-C9 -142°	0.26
4	C1-C2-C5-C6 177°; C5-C6-C7-C8 -113°; C6-C7-C8-C9 -142°	0.27
5	C1-C2-C5-C6 -177°; C5-C6-C7-C8 -129°; C6-C7-C8-C9 97°	0.43

## COC(CC(=O)O)(CC(C)C)OC

conformer	shape	ΔE (kcal/mol)
1	C1-O2-C3-C4 -53°; O2-C3-C4-C5 72°; C3-C4-C5-O6 -140°; C4-C5-O7-H19 -10°; O2-C3-C8-C9 77°; hydrogen bond O7-H···O12 1.74 Å	0.00
2	C1-O2-C3-C4 179°; O2-C3-C4-C5 -50°; C3-C4-C5-O6 -140°; C4-C5-O7-H19 -9°; O2-C3-C8-C9 -175°; hydrogen bond O7-H···O2 1.74 Å	0.98
3	C1-O2-C3-C4 59°; O2-C3-C4-C5 45°; C3-C4-C5-O6 -98°; C4-C5-O7-H19 -179°; O2-C3-C8-C9 27°	1.23
4	C1-O2-C3-C4 171°; O2-C3-C4-C5 174°; C3-C4-C5-O6 -94°; C4-C5-O7-H19 -179°; O2-C3-C8-C9 160°	1.34
5	C1-O2-C3-C4 59°; O2-C3-C4-C5 -178°; C3-C4-C5-O6 -66°; C4-C5-O7-H19 -180°; O2-C3-C8-C9 29°	2.32

## CCC(=O)/C=C/C(C)(C)C

conformer	shape	ΔE (kcal/mol)
1	C1-C2-C3-O4 -1°; C2-C3-C5-C6 1°; C5-C6-C7-C8 -121°	0.00
2	C1-C2-C3-O4 0°; C2-C3-C5-C6 180°; C5-C6-C7-C8 0°	0.13
3	C1-C2-C3-O4 -96°; C2-C3-C5-C6 2°; C5-C6-C7-C8 -1°	0.95
4	C1-C2-C3-O4 -105°; C2-C3-C5-C6 -176°; C5-C6-C7-C8 1°	1.22

## CCC(=O)/C=C\C(C)(C)C

conformer	shape	ΔE (kcal/mol)
1	C1-C2-C3-O4 -1°; C2-C3-C5-C6 176°; C5-C6-C7-C8 -59°	0.00
2	C1-C2-C3-O4 107°; C2-C3-C5-C6 166°; C5-C6-C7-C8 -173°	1.06
3	C1-C2-C3-O4 -104°; C2-C3-C5-C6 -176°; C5-C6-C7-C8 60°	1.09
4	C1-C2-C3-O4 -102°; C2-C3-C5-C6 175°; C5-C6-C7-C8 -177°	1.14

## C=C[C@H](O/C=C\N(C)C)[S@@](C)=O

conformer	shape	ΔE (kcal/mol)
1	C1-C2-C3-O4 4°; C2-C3-O4-C5 90°; C3-O4-C5-C6 135°; C5-C6-N7-C8 -153°; C2-C3-S10-C11 75°	0.00
2	C1-C2-C3-O4 2°; C2-C3-O4-C5 96°; C3-O4-C5-C6 136°; C5-C6-N7-C8 -149°; C2-C3-S10-C11 75°	0.01
3	C1-C2-C3-O4 -151°; C2-C3-O4-C5 130°; C3-O4-C5-C6 139°; C5-C6-N7-C8 -178°; C2-C3-S10-C11 -179°	0.76
4	C1-C2-C3-O4 -147°; C2-C3-O4-C5 81°; C3-O4-C5-C6 135°; C5-C6-N7-C8 -156°; C2-C3-S10-C11 68°	1.04
5	C1-C2-C3-O4 -129°; C2-C3-O4-C5 168°; C3-O4-C5-C6 -56°; C5-C6-N7-C8 176°; C2-C3-S10-C11 -74°	1.04